**Condensation of the acid with methylamine with CN by substituent, calculated (isolated molecules, 298.15 K, from a machine-learned potential, ±0.6 kcal/mol)**

| substituent | molecule | product | reaction enthalpy (kcal/mol) |
| --- | --- | --- | --- |
| formyl | CC#CCC(C=O)C(=O)O | CC#CCC(C=O)C(=O)NC + O | -9.2 |
| methylthio | CC#CCC(SC)C(=O)O | CC#CCC(SC)C(=O)NC + O | -8.5 |
| dimethylamino | CC#CCC(C(=O)O)N(C)C | CC#CCC(C(=O)NC)N(C)C + O | -8.1 |
| 2-thienyl | CC#CCC(C(=O)O)c1cccs1 | CC#CCC(C(=O)NC)c1cccs1 + O | -8.0 |
| 4-(trifluoromethyl)phenyl | CC#CCC(C(=O)O)c1ccc(C(F)(F)F)cc1 | CC#CCC(C(=O)NC)c1ccc(C(F)(F)F)cc1 + O | -7.8 |
| H | CC#CCCC(=O)O | CC#CCCC(=O)NC + O | -6.1 |